Isomers (computed, isolated molecules, 298.15 K):

C10H15F2N (±1 kJ/mol):

isomer                        enthalpy above the lowest of these (kJ/mol)
C=C[C@@H](N/C=C/C(F)F)C1CCC1  0.0
C=C[C@@H](N/C=C\C(F)F)C1CCC1  3.7

C16H24N4O2S (±4 kJ/mol):

isomer                                                       enthalpy above the lowest of these (kJ/mol)
N#C[C@@]12CNC[C@H](NC(=O)N3CC[C@@H]4CCOC[C@@H]43)[C@H]1CCS2  17.8
O=C(c1nnno1)N1CCCS[C@@H]2[C@@H](CC[C@@H]3CCCC[C@H]32)C1      160.3
O=S(=O)(N[C@@H]1CC[C@@]23CNCC[C@@H]2CN[C@H]3C1)c1ccccn1      68.7
CCc1cnn(C(=O)N[C@@H]2SCO[C@@]34NCCC[C@@H]3CC[C@H]24)c1       0.0
N#CCO[C@@]12CCC[C@@]1(Oc1cc[nH]c1)CNCS[C@H](CN)C2            196.9

C9H10S (±0.8 kJ/mol):

isomer               enthalpy above the lowest of these (kJ/mol)
C(=C\C1CC1)/c1cccs1  0.0
C(=C/C1CC1)/c1cccs1  2.1

C14H15ClO (±3 kJ/mol):

isomer                               enthalpy above the lowest of these (kJ/mol)
C=CC/C=C/O[C@@H](C=C)c1ccc(Cl)cc1    91.6
COc1ccc([C@H]2C=C[C@H](CCl)C=C2)cc1  0.0
C=CO[C@@H](/C=C/c1ccc(Cl)cc1)C1CC1   101.2

C4H5ClO2S (±1.5 kJ/mol):

isomer                    enthalpy above the lowest of these (kJ/mol)
O=C(O)C(=S)CCCl           41.3
O=C(S)CC(=O)CCl           43.7
O=C(/C=C/S)OCCl           70.2
O=C(/C=C(\O)S)CCl         51.4
O=C1O[C@@H](S)C[C@@H]1Cl  24.2
COC(=O)CC(=S)Cl           75.6
O=C1O[C@@H](Cl)C[C@@H]1S  11.5
O=CCC(=S)OCCl             124.1
CS(=O)(=O)C#CCCl          280.8
CS(=O)(=O)C1=C[C@@H]1Cl   322.4
CSC(=O)C(=O)CCl           61.0
O=C(S)CCC(=O)Cl           0.0

C4H7F3O5S (±2 kJ/mol):

isomer                          enthalpy above the lowest of these (kJ/mol)
CS(=O)(=O)C(O)(O)COC(F)(F)F     52.7
CS(=O)(=O)CC(O)(O)OC(F)(F)F     0.0
O=S(=O)(O)OC[C@@H](O)CC(F)(F)F  9.8

C6H8N2O (±1.7 kJ/mol):

isomer               enthalpy above the lowest of these (kJ/mol)
CCc1cc(C=O)[nH]n1    30.2
C=C(C)c1cc(N)on1     131.7
CCc1cc(C=O)n[nH]1    32.2
C=C(C)c1cc(N)no1     131.1
C=Cc1cc(CO)[nH]n1    87.5
C=Cc1cc(OC)[nH]n1    121.9
C=Cc1cc(CO)n[nH]1    88.4
C=Cc1cc(OC)n[nH]1    114.7
C=Cc1cc(CN)on1       167.4
C=CCc1cc(N)on1       152.3
CC(=O)c1cc(C)[nH]n1  0.0
Oc1cc(C2CC2)n[nH]1   115.8

C15H15N3O (±3 kJ/mol):

isomer                             enthalpy above the lowest of these (kJ/mol)
Cc1noc(CCCc2cnc3ccccc3c2)n1        107.9
CN(C)c1ncc(Oc2ccccc2)c2c[nH]cc12   159.1
CC(C)(C)n1cc(C(=O)C#Cc2ccccc2)nn1  301.0
O=C(Nc1ccccc1)Nc1ccc2c(c1)NCC2     0.0
CCc1ccc(NCc2ncon2)c2ccccc12        158.4
Oc1c(CCCn2ccnn2)ccc2ccccc12        115.4
NCc1ccccc1C#Cc1cc(N)ccc1NO         343.5
O=C(NNc1ccccc1)Nc1cccc2c1CC2       177.0